Geometry and vibrations, computed (isolated molecules, Å, at the energy minimum):

C[Si](C)(C)N(c1ccc(C#N)s1)[C@H]1CC[C@@H]2CCC[C@]21/C=N/O, C17H25N3OSSi:

48
C[Si](C)(C)N(c1ccc(C#N)s1)[C@H]1CC[C@@H]2CCC[C@]21/C=N/O
H -1.5382 -2.1522 4.6202
C 2.3561 1.5736 -0.9947
C -1.9762 -0.6292 2.1181
H 3.7384 -1.6736 0.1669
H -0.9752 1.8473 0.0068
H 2.8164 -1.0509 -2.7258
H -0.2880 -3.1659 0.3932
O -2.1509 -1.7152 4.0249
H 1.4923 1.4771 1.3943
N -1.3023 -1.2340 3.0129
C 2.0449 -1.8088 -2.5855
C 1.3429 2.6069 -2.8031
C 2.9053 -2.3669 0.2926
H 0.4188 -1.1692 1.4620
H -0.2400 2.9459 2.0571
H 3.1200 1.3809 -0.2569
C 1.2218 0.8030 -1.0913
H -3.4488 1.6460 1.7485
C 1.1054 3.4963 -3.8821
H 0.4877 -4.1566 -0.8391
H -3.5640 1.0948 -1.2008
H -1.0191 1.7050 3.0388
H -4.3001 0.1884 0.0992
H -1.6397 -0.2385 -1.2204
H -0.7100 -2.9465 -1.3063
C 0.1999 -0.2298 0.9576
S 0.2312 1.3552 -2.4135
C -1.3286 -0.0279 0.9002
C -2.9374 1.7657 0.7924
C -0.5375 1.8988 2.0793
H 1.2217 -1.5793 -3.2625
H -3.0578 -0.5624 2.2264
H 3.2674 -3.3711 0.0645
N 0.9051 4.2214 -4.7646
Si 1.4781 -1.9000 -0.8166
H 1.0367 0.5530 2.8157
C -2.2111 -0.3725 -0.3029
H -3.1619 2.7660 0.4277
H 3.2361 3.3114 -2.0489
C -1.4487 1.5046 0.9331
C -3.3735 0.6643 -0.2191
H 2.4650 -2.7717 -2.8825
C 0.1133 -3.1545 -0.6216
C 0.6709 0.9461 1.8692
H -2.5727 -1.4002 -0.2909
N 0.8663 -0.3267 -0.3563
H 2.6131 -2.3520 1.3440
C 2.4268 2.6039 -1.9603

Frequencies (harmonic, cm-1): 20, 34, 38, 40, 52, 64, 81, 95, 121, 126, 138, 152, 157, 163, 168, 172, 179, 189, 200, 209, 230, 245, 260, 275, 292, 331, 342, 374, 391, 418, 439, 459, 481, 509, 531, 549, 558, 584, 607, 616, 642, 674, 678, 694, 698, 701, 710, 739, 762, 767, 772, 803, 812, 827, 857, 862, 869, 883, 902, 907, 916, 926, 954, 966, 979, 987, 1005, 1012, 1049, 1062, 1075, 1111, 1140, 1153, 1164, 1175, 1190, 1199, 1215, 1232, 1248, 1263, 1273, 1275, 1289, 1292, 1295, 1298, 1305, 1311, 1329, 1332, 1336, 1355, 1364, 1417, 1433, 1441, 1455, 1457, 1459, 1467, 1469, 1476, 1480, 1494, 1498, 1508, 1510, 1524, 1572, 1691, 2270, 3023, 3024, 3025, 3029, 3053, 3055, 3060, 3068, 3079, 3089, 3094, 3103, 3104, 3105, 3107, 3108, 3109, 3110, 3114, 3119, 3121, 3134, 3216, 3232, 3844
Zero-point energy: 10.741 eV
Entropy at 298.15 K (vibrations below 60 cm^-1 counted as 60): 708.2 J/(mol K)
Rotational constants (GHz): 0.318, 0.183, 0.144

C[Si](C)(C)N(c1ccc(C#N)s1)[C@H]1CC[C@@H]2CCC[C@@]21/C=N/O, C17H25N3OSSi:

48
C[Si](C)(C)N(c1ccc(C#N)s1)[C@H]1CC[C@@H]2CCC[C@@]21/C=N/O
H 3.2564 -0.3135 0.9668
C 1.5163 -1.9973 -1.0107
C -3.1576 0.2948 -0.6570
C -0.6229 -1.2713 1.2360
C 1.2700 3.0320 0.0407
H 0.6367 3.0538 0.9271
C -1.2823 0.0365 0.9364
H -1.2671 2.0483 1.7036
C 0.9180 -0.8610 -1.5011
N 1.6248 -3.8533 -5.4710
O 0.6620 -2.7293 2.2727
C 1.8003 -2.9552 -2.0122
H -2.6020 1.5016 3.6954
C -2.8267 -0.1871 0.7608
C 1.5331 -3.2655 -4.4757
C 2.7935 0.6510 1.1825
H -0.9168 1.6617 -0.4092
H 2.6958 1.8225 -2.6319
N 0.5874 0.3203 -0.8289
H -4.0130 -0.2221 -1.0888
H 1.7249 -2.1405 0.0390
C -2.3873 0.7227 2.9651
C -1.1693 1.0337 2.0983
H -4.3694 0.0226 2.3130
H 3.5226 0.4034 -1.9897
H 2.2542 -3.9169 -1.8310
H 2.1005 0.5086 2.0120
C -3.4986 0.5510 1.9279
H 0.7048 3.4380 -0.7994
S 0.7281 -0.9638 -3.2276
H 4.0026 2.0127 -1.4586
H 1.1853 -2.7234 3.0775
Si 1.9309 1.3281 -0.3258
H 2.1130 3.7007 0.2256
C -0.8066 0.5760 -0.4561
N 0.1503 -1.4163 2.2365
H -3.3905 1.3626 -0.6410
H -3.8336 1.5356 1.5922
C -1.8655 0.0629 -1.4313
C 1.4191 -2.5381 -3.2633
H -0.2240 0.9615 2.6317
H -2.2238 -0.2105 3.5068
H -0.8102 -2.1154 0.5740
H 3.5844 1.3319 1.5047
H -1.8271 0.5728 -2.3939
H -1.7271 -1.0052 -1.6152
C 3.1460 1.3950 -1.7353
H -3.0398 -1.2565 0.8282

Frequencies (harmonic, cm-1): 31, 36, 42, 57, 65, 71, 82, 110, 129, 136, 157, 162, 172, 175, 188, 192, 194, 200, 215, 221, 226, 244, 259, 284, 315, 321, 363, 399, 411, 420, 443, 463, 480, 496, 512, 528, 558, 566, 600, 615, 631, 647, 676, 678, 693, 699, 709, 743, 768, 777, 785, 830, 848, 852, 863, 868, 875, 902, 912, 919, 933, 939, 945, 964, 982, 994, 1011, 1021, 1054, 1059, 1078, 1105, 1126, 1147, 1149, 1177, 1190, 1200, 1211, 1232, 1256, 1266, 1276, 1288, 1290, 1293, 1296, 1309, 1314, 1328, 1340, 1346, 1352, 1362, 1365, 1375, 1407, 1442, 1453, 1458, 1461, 1465, 1470, 1477, 1489, 1493, 1494, 1497, 1507, 1513, 1570, 1694, 2270, 3024, 3027, 3030, 3030, 3032, 3033, 3038, 3041, 3050, 3051, 3097, 3099, 3103, 3104, 3106, 3107, 3108, 3109, 3116, 3118, 3122, 3125, 3217, 3232, 3837
Zero-point energy: 10.756 eV
Entropy at 298.15 K (vibrations below 60 cm^-1 counted as 60): 696.5 J/(mol K)
Rotational constants (GHz): 0.323, 0.170, 0.154

C[Si](C)(C)N(c1nc[nH]n1)S(=O)(=O)C1CC1, C8H16N4O2SSi:

32
C[Si](C)(C)N(c1nc[nH]n1)S(=O)(=O)C1CC1
C -0.4407 0.7395 -2.3465
C -0.0269 1.7076 -3.4182
H -0.5042 1.5922 -4.3785
H 1.7552 0.9827 -2.3384
S -0.6239 1.3822 -0.7336
H 0.0776 1.0609 3.2621
C -3.1098 -2.0145 0.0259
O 0.4739 2.2653 -0.4735
H -3.7119 -2.0502 2.0631
H 0.1447 -1.9229 2.6830
H 2.7044 1.1162 -0.1072
H -1.1747 -0.0234 -2.5577
N -2.0823 -0.8897 1.6292
C -1.5215 -0.7224 0.4446
N -0.3961 0.0903 0.2656
Si 1.0506 -0.0644 1.3091
N -3.0935 -1.7377 1.3374
H 1.8442 1.0873 3.3328
H 1.9006 -2.0176 2.5060
H 0.8551 -2.5298 1.1821
C 0.9679 -1.7971 1.9829
O -1.9691 1.8340 -0.5943
C 0.9836 1.1919 2.6696
H 1.1197 -0.1977 -3.5850
H 2.5947 -0.5981 -0.5463
H 0.9845 2.2010 2.2593
N -2.1160 -1.3971 -0.5783
C 0.9295 0.6525 -2.9485
H 3.4563 -0.1148 0.9137
H -3.8396 -2.6561 -0.4353
H 0.1762 2.7218 -3.1103
C 2.5915 0.1080 0.2849

Frequencies (harmonic, cm-1): 40, 48, 62, 71, 85, 95, 138, 156, 165, 171, 185, 193, 202, 228, 236, 242, 246, 305, 329, 352, 381, 437, 484, 541, 558, 604, 650, 678, 692, 701, 707, 722, 761, 776, 786, 792, 841, 863, 869, 872, 880, 920, 932, 945, 981, 995, 1042, 1068, 1089, 1096, 1110, 1128, 1183, 1188, 1206, 1219, 1287, 1289, 1294, 1301, 1347, 1350, 1394, 1452, 1461, 1464, 1466, 1466, 1471, 1484, 1491, 1501, 1507, 1556, 3030, 3030, 3031, 3105, 3108, 3113, 3131, 3136, 3143, 3156, 3159, 3208, 3248, 3260, 3272, 3678
Zero-point energy: 6.858 eV
Entropy at 298.15 K (vibrations below 60 cm^-1 counted as 60): 573.9 J/(mol K)
Rotational constants (GHz): 0.554, 0.447, 0.319